**Conformers (calculated, gas phase, atoms numbered as in the SMILES, hydrogens last, machine-learned potential, ±0.4 kJ/mol)**

O=C(Nc1cc[nH]c1)Nc1c[nH]cn1

| conformer | shape | relative energy (kJ/mol) |
| --- | --- | --- |
| 1 | O1-C2-N3-C4 0°; C2-N3-C4-C5 -180°; O1-C2-N9-C10 179°; C2-N9-C10-C11 -180°; hydrogen bond N3-H···N14 1.92 Å | 0.00 |
| 2 | O1-C2-N3-C4 169°; C2-N3-C4-C5 -79°; O1-C2-N9-C10 0°; C2-N9-C10-C11 1° | 1.54 |
| 3 | O1-C2-N3-C4 -1°; C2-N3-C4-C5 -180°; O1-C2-N9-C10 0°; C2-N9-C10-C11 -1° | 5.42 |
| 4 | O1-C2-N3-C4 0°; C2-N3-C4-C5 0°; O1-C2-N9-C10 -180°; C2-N9-C10-C11 180°; hydrogen bond N3-H···N14 1.91 Å | 7.61 |
| 5 | O1-C2-N3-C4 0°; C2-N3-C4-C5 0°; O1-C2-N9-C10 0°; C2-N9-C10-C11 0° | 13.24 |

O=C(Nc1cc[nH]c1)Nc1cnccn1

| conformer | shape | relative energy (kJ/mol) |
| --- | --- | --- |
| 1 | O1-C2-N3-C4 0°; C2-N3-C4-C5 -180°; O1-C2-N9-C10 -180°; C2-N9-C10-C11 -180°; hydrogen bond N3-H···N15 1.92 Å | 0.00 |
| 2 | O1-C2-N3-C4 0°; C2-N3-C4-C5 0°; O1-C2-N9-C10 -180°; C2-N9-C10-C11 180°; hydrogen bond N3-H···N15 1.91 Å | 7.57 |
| 3 | O1-C2-N3-C4 -169°; C2-N3-C4-C5 82°; O1-C2-N9-C10 1°; C2-N9-C10-C11 -2° | 9.84 |
| 4 | O1-C2-N3-C4 -1°; C2-N3-C4-C5 -180°; O1-C2-N9-C10 -1°; C2-N9-C10-C11 1° | 14.23 |
| 5 | O1-C2-N3-C4 0°; C2-N3-C4-C5 -1°; O1-C2-N9-C10 0°; C2-N9-C10-C11 1° | 22.31 |

O=C(Nc1cc[nH]c1)Nc1nccs1

| conformer | shape | relative energy (kJ/mol) |
| --- | --- | --- |
| 1 | O1-C2-N3-C4 -1°; C2-N3-C4-C5 -178°; O1-C2-N9-C10 -180°; C2-N9-C10-N11 -1°; hydrogen bond N3-H···N11 1.93 Å | 0.00 |
| 2 | O1-C2-N3-C4 170°; C2-N3-C4-C5 -81°; O1-C2-N9-C10 1°; C2-N9-C10-N11 180° | 6.00 |
| 3 | O1-C2-N3-C4 0°; C2-N3-C4-C5 0°; O1-C2-N9-C10 180°; C2-N9-C10-N11 0°; hydrogen bond N3-H···N11 1.91 Å | 7.20 |
| 4 | O1-C2-N3-C4 0°; C2-N3-C4-C5 178°; O1-C2-N9-C10 0°; C2-N9-C10-N11 180° | 11.07 |
| 5 | O1-C2-N3-C4 0°; C2-N3-C4-C5 0°; O1-C2-N9-C10 0°; C2-N9-C10-N11 180° | 18.89 |

O=C(Nc1cc[nH]c1)S[C@@H]1CCSN1

| conformer | shape | relative energy (kJ/mol) |
| --- | --- | --- |
| 1 | O1-C2-N3-C4 4°; C2-N3-C4-C5 179°; O1-C2-S9-C10 18°; C2-S9-C10-C11 61°; hydrogen bond N14-H···O1 2.13 Å | 0.00 |
| 2 | O1-C2-N3-C4 -3°; C2-N3-C4-C5 -178°; O1-C2-S9-C10 -10°; C2-S9-C10-C11 179°; hydrogen bond N14-H···O1 2.14 Å | 6.49 |
| 3 | O1-C2-N3-C4 4°; C2-N3-C4-C5 4°; O1-C2-S9-C10 16°; C2-S9-C10-C11 61°; hydrogen bond N14-H···O1 2.13 Å | 7.27 |
| 4 | O1-C2-N3-C4 4°; C2-N3-C4-C5 2°; O1-C2-S9-C10 15°; C2-S9-C10-C11 58°; hydrogen bond N14-H···O1 2.19 Å | 7.55 |
| 5 | O1-C2-N3-C4 0°; C2-N3-C4-C5 -180°; O1-C2-S9-C10 4°; C2-S9-C10-C11 -83° | 12.94 |

O=C(Nc1cc[nH]c1NO)c1[nH]cnc1B(O)O

| conformer | shape | relative energy (kJ/mol) |
| --- | --- | --- |
| 1 | O1-C2-N3-C4 9°; C2-N3-C4-C5 -3°; N7-C8-N9-O10 75°; C8-N9-O10-H24 115°; O1-C2-C11-N12 24°; hydrogen bond O10-H···O18 2.14 Å | 0.00 |
| 2 | O1-C2-N3-C4 -1°; C2-N3-C4-C5 -143°; N7-C8-N9-O10 20°; C8-N9-O10-H24 -128°; O1-C2-C11-N12 20°; hydrogen bond N9-H···O1 1.96 Å; hydrogen bond O17-H···N14 2.29 Å | 3.65 |
| 3 | O1-C2-N3-C4 162°; C2-N3-C4-C5 117°; N7-C8-N9-O10 2°; C8-N9-O10-H24 125°; O1-C2-C11-N12 161°; hydrogen bond O17-H···N14 2.28 Å; hydrogen bond O18-H···O1 1.79 Å | 4.70 |
| 4 | O1-C2-N3-C4 159°; C2-N3-C4-C5 120°; N7-C8-N9-O10 14°; C8-N9-O10-H24 122°; O1-C2-C11-N12 160°; hydrogen bond O17-H···N14 2.28 Å; hydrogen bond O18-H···O1 1.80 Å | 4.78 |
| 5 | O1-C2-N3-C4 -2°; C2-N3-C4-C5 -18°; N7-C8-N9-O10 -130°; C8-N9-O10-H24 112°; O1-C2-C11-N12 -167°; hydrogen bond N3-H···O10 2.24 Å; hydrogen bond O17-H···O1 1.80 Å; hydrogen bond O18-H···N14 2.30 Å | 7.61 |

O=C(Nc1cc[nH]n1)Nc1ccccc1C(=O)O

| conformer | shape | relative energy (kJ/mol) |
| --- | --- | --- |
| 1 | O1-C2-N3-C4 0°; C2-N3-C4-C5 0°; O1-C2-N9-C10 0°; C2-N9-C10-C11 0°; C14-C15-C16-O17 -180°; hydrogen bond N9-H···O17 1.80 Å | 0.00 |
| 2 | O1-C2-N3-C4 179°; C2-N3-C4-C5 -47°; O1-C2-N9-C10 -3°; C2-N9-C10-C11 -15°; C14-C15-C16-O17 -175°; hydrogen bond N9-H···O17 1.84 Å | 9.56 |
| 3 | O1-C2-N3-C4 3°; C2-N3-C4-C5 4°; O1-C2-N9-C10 -169°; C2-N9-C10-C11 33°; C14-C15-C16-O17 168°; hydrogen bond N9-H···O17 1.92 Å | 17.28 |
| 4 | O1-C2-N3-C4 0°; C2-N3-C4-C5 -1°; O1-C2-N9-C10 -1°; C2-N9-C10-C11 -1°; C14-C15-C16-O17 1° | 18.38 |
| 5 | O1-C2-N3-C4 -169°; C2-N3-C4-C5 168°; O1-C2-N9-C10 4°; C2-N9-C10-C11 22°; C14-C15-C16-O17 12°; hydrogen bond N9-H···N8 1.99 Å | 19.30 |